Bonds broken and formed, calculated (gas phase, 298.15 K, bond dissociation enthalpies in kcal/mol, ±0.5 kcal/mol)

PCC1CCC1 + chlorine, ClCl → hydrogen chloride, Cl + PCC1CCC1Cl; broken H-C in PCC1CCC1 100.4, Cl-Cl in chlorine, ClCl 57.8; formed H-Cl in hydrogen chloride, Cl 103.0, C-Cl in PCC1CCC1Cl 87.9; ΔH 158.2 - 190.9 = -32.7 kcal/mol